# Effects of one substituent (computed, isolated molecules, 298.15 K, machine-learned potential, ±2 kJ/mol)

## Bond dissociation enthalpy

substituent,molecule,product,bond dissociation enthalpy (kJ/mol)
4-cyanophenyl,N#Cc1ccc(BCC2CCC2)cc1,N#Cc1ccc(B[CH]C2CCC2)cc1 + [H],366.4
4-chlorophenyl,Clc1ccc(BCC2CCC2)cc1,Clc1ccc(B[CH]C2CCC2)cc1 + [H],368.0
H,BCC1CCC1,B[CH]C1CCC1 + [H],370.1
propynyl,CC#CBCC1CCC1,CC#CB[CH]C1CCC1 + [H],370.4
fluoromethyl,FCBCC1CCC1,FCB[CH]C1CCC1 + [H],371.1
isopropyl,CC(C)BCC1CCC1,CC(C)B[CH]C1CCC1 + [H],373.2
2-hydroxyethyl,OCCBCC1CCC1,OCCB[CH]C1CCC1 + [H],375.0
cyclobutyl,B(CC1CCC1)C1CCC1,B([CH]C1CCC1)C1CCC1 + [H],376.2

substituent,molecule,product,bond dissociation enthalpy (kJ/mol)
methylthio,CSc1ccc2cc(CN)oc2c1,CSc1[c]c2oc(CN)cc2cc1 + [H],476.0
dimethylamino,CN(C)c1ccc2cc(CN)oc2c1,CN(C)c1[c]c2oc(CN)cc2cc1 + [H],476.3
acetyl,CC(=O)c1ccc2cc(CN)oc2c1,CC(=O)c1[c]c2oc(CN)cc2cc1 + [H],477.5
mercapto,NCc1cc2ccc(S)cc2o1,NCc1cc2ccc(S)[c]c2o1 + [H],481.4
methoxy,COc1ccc2cc(CN)oc2c1,COc1[c]c2oc(CN)cc2cc1 + [H],481.8
bromo,NCc1cc2ccc(Br)cc2o1,NCc1cc2ccc(Br)[c]c2o1 + [H],486.1
ethynyl,C#Cc1ccc2cc(CN)oc2c1,C#Cc1[c]c2oc(CN)cc2cc1 + [H],486.3
cyano,N#Cc1ccc2cc(CN)oc2c1,N#Cc1[c]c2oc(CN)cc2cc1 + [H],488.7

## Proton affinity

substituent,molecule,product,proton affinity (kJ/mol)
trifluoromethyl,FC(F)(F)c1cccc(OCc2ccccc2)c1,FC(F)(F)c1cccc([OH+]Cc2ccccc2)c1,794.0
formyl,O=Cc1cccc(OCc2ccccc2)c1,O=Cc1cccc([OH+]Cc2ccccc2)c1,804.1
carboxy,O=C(O)c1cccc(OCc2ccccc2)c1,O=C(O)c1cccc([OH+]Cc2ccccc2)c1,808.5
carbamoyl,NC(=O)c1cccc(OCc2ccccc2)c1,NC(=O)c1cccc([OH+]Cc2ccccc2)c1,817.6
H,c1ccc(COc2ccccc2)cc1,c1ccc(C[OH+]c2ccccc2)cc1,820.6
ethyl,CCc1cccc(OCc2ccccc2)c1,CCc1cccc([OH+]Cc2ccccc2)c1,827.2
hydroxymethyl,OCc1cccc(OCc2ccccc2)c1,OCc1cccc([OH+]Cc2ccccc2)c1,831.0
amino,Nc1cccc(OCc2ccccc2)c1,Nc1cccc([OH+]Cc2ccccc2)c1,835.4